# Computed bonds broken and formed (isolated molecules, 298.15 K, bond dissociation enthalpies in kcal/mol, ±0.5 kcal/mol)

N#CCCC(=O)C=[N+]=[N-] + hydrogen ([H][H]) -> CCC#N + [N-]=[N+]=CC=O; broken C-C in N#CCCC(=O)C=[N+]=[N-] 84.1, H-H in hydrogen ([H][H]) 104.1; formed C-H in CCC#N 102.9, C-H in [N-]=[N+]=CC=O 88.6; ΔH 188.2 - 191.5 = -3.3 kcal/mol